Isomers, computed (isolated molecules, 298.15 K):

C9H14N2O2S2 (±0.7 kcal/mol):

isomer	relative enthalpy (kcal/mol)
CN(C)CNS(=O)(=O)c1cccc(S)c1	0.5
CN(C)c1cccc(S(=O)(=O)NCS)c1	0.0

C7H13N9 (±0.7 kcal/mol):

isomer	relative enthalpy (kcal/mol)
CC(C)N(CNc1ncn[nH]1)c1nn[nH]n1	0.4
CC(C)N(c1nc[nH]n1)[C@H](N)c1nnn[nH]1	0.0

C16H23NO3S2 (±0.3 kcal/mol):

isomer	relative enthalpy (kcal/mol)
CCc1cc(S[C@]2(OCO)SCC[C@@H]2C)ccc1/C=N\OC	3.0
CCc1cc(S[C@]2(OCO)SCC[C@H]2C)ccc1/C=N\OC	2.0
CCc1cc(S[C@]2(OCO)SCC[C@H]2C)ccc1/C=N/OC	0.0
CCc1cc(S[C@]2(OCO)SCC[C@@H]2C)ccc1/C=N/OC	0.0

C13H16 (±0.2 kcal/mol):

isomer	relative enthalpy (kcal/mol)
C/C(=C\C1CC1)c1ccc(C)cc1	1.6
C/C(=C/C1CC1)c1ccc(C)cc1	0.0

C7H13ClO (±0.4 kcal/mol):

isomer	relative enthalpy (kcal/mol)
COC[C@H]1CC[C@@H]1CCl	34.1
OCC[C@H]1CC[C@@H]1CCl	24.8
OC[C@H]1CC[C@@H](CCl)C1	7.2
OCC[C@H]1CC[C@@H](Cl)C1	6.5
OC[C@@H]1CC[C@@H](Cl)CC1	0.0

C10H13ClN2O2 (±0.7 kcal/mol):

isomer	relative enthalpy (kcal/mol)
CN(C)C[C@H](Cl)c1ccc([N+](=O)[O-])cc1	70.6
NC[C@H](CCl)Cc1ccc([N+](=O)[O-])cc1	57.3
COCNC(=O)[C@H](N)c1ccc(Cl)cc1	0.0